Computed bond dissociation enthalpy by substituent (gas phase, 298.15 K, machine-learned potential, ±2 kJ/mol):

| substituent | molecule | product | bond dissociation enthalpy (kJ/mol) |
| --- | --- | --- | --- |
| acetamido | CC(=O)NCCCC#N | [CH2]NC(C)=O + [CH2]CC#N | 360 |
| trifluoromethyl | N#CCCCC(F)(F)F | [CH2]CC#N + [CH2]C(F)(F)F | 391 |
| ethynyl | C#CCCCC#N | C#C[CH2] + [CH2]CC#N | 336 |
| dihydroxyboryl | N#CCCCB(O)O | [CH2]CC#N + [CH2]B(O)O | 361 |
| aminomethyl | N#CCCCCN | [CH2]CC#N + [CH2]CN | 383 |
| formyl | N#CCCCC=O | [CH2]CC#N + [CH2]C=O | 355 |
| vinyl | C=CCCCC#N | [CH2]C=C + [CH2]CC#N | 322 |
| nitro | N#CCCC[N+](=O)[O-] | [CH2]CC#N + [CH2][N+](=O)[O-] | 379 |
| cyclopropyl | N#CCCCC1CC1 | [CH2]CC#N + [CH2]C1CC1 | 371 |
| isopropyl | CC(C)CCCC#N | [CH2]C(C)C + [CH2]CC#N | 379 |
| dimethylamino | CN(C)CCCC#N | [CH2]N(C)C + [CH2]CC#N | 349 |
| acetyl | CC(=O)CCCC#N | [CH2]C(C)=O + [CH2]CC#N | 363 |
| ethyl | CCCCCC#N | [CH2]CC + [CH2]CC#N | 380 |
| bromo | N#CCCCBr | [CH2]CC#N + [CH2]Br | 381 |
| acetoxy | CC(=O)OCCCC#N | [CH2]OC(C)=O + [CH2]CC#N | 380 |
| methylsulfonyl | CS(=O)(=O)CCCC#N | [CH2]S(C)(=O)=O + [CH2]CC#N | 393 |
| methoxy | COCCCC#N | [CH2]OC + [CH2]CC#N | 372 |
| amino | N#CCCCN | [CH2]CC#N + [CH2]N | 354 |
| fluoro | N#CCCCF | [CH2]CC#N + [CH2]F | 390 |
| methylthio | CSCCCC#N | [CH2]SC + [CH2]CC#N | 349 |
| 4-nitrophenyl | N#CCCCc1ccc([N+](=O)[O-])cc1 | [CH2]CC#N + [CH2]c1ccc([N+](=O)[O-])cc1 | 330 |
| phosphono | N#CCCCP(=O)(O)O | [CH2]CC#N + [CH2]P(=O)(O)O | 382 |
| H | CCCC#N | [CH3] + [CH2]CC#N | 382 |
| mercapto | N#CCCCS | [CH2]CC#N + [CH2]S | 355 |
| carboxy | N#CCCCC(=O)O | [CH2]CC#N + [CH2]C(=O)O | 369 |
| cyano | N#CCCCC#N | [CH2]C#N + [CH2]CC#N | 351 |
| tert-butyl | CC(C)(C)CCCC#N | [CH2]C(C)(C)C + [CH2]CC#N | 379 |
| cyanomethyl | N#CCCCCC#N | [CH2]CC#N + [CH2]CC#N | 385 |
| methoxycarbonyl | COC(=O)CCCC#N | [CH2]C(=O)OC + [CH2]CC#N | 370 |
| chloromethyl | N#CCCCCCl | [CH2]CC#N + [CH2]CCl | 380 |
| hydroxymethyl | N#CCCCCO | [CH2]CC#N + [CH2]CO | 382 |
| 2-hydroxyethyl | N#CCCCCCO | [CH2]CC#N + [CH2]CCO | 381 |
| benzyl | N#CCCCCc1ccccc1 | [CH2]CC#N + [CH2]Cc1ccccc1 | 383 |
| phenyl | N#CCCCc1ccccc1 | [CH2]CC#N + [CH2]c1ccccc1 | 334 |
| carbamoyl | N#CCCCC(N)=O | [CH2]CC#N + [CH2]C(N)=O | 374 |
| methyl | CCCCC#N | [CH2]C + [CH2]CC#N | 378 |
| hydroxy | N#CCCCO | [CH2]CC#N + [CH2]O | 372 |
| chloro | N#CCCCCl | [CH2]CC#N + [CH2]Cl | 377 |